## Isomers of C11H9F3 (computed, isolated molecules, 298.15 K, from a machine-learned potential, ±3 kJ/mol)

isomer	ΔH relative to the lowest isomer listed (kJ/mol)
C=CC(=C)c1ccc(C(F)(F)F)cc1	0.0
Fc1ccc(/C=C/C=C/C(F)F)cc1	33.4
C=C(/C=C/c1ccc(F)cc1)C(F)F	40.5
CC=C=Cc1ccc(C(F)(F)F)cc1	41.4
CCC#Cc1ccc(C(F)(F)F)cc1	44.3
FC(F)(F)CC#CCc1ccccc1	58.1
C#CCCc1ccc(C(F)(F)F)cc1	64.4
FC(F)(F)c1ccc([C@H]2[C@H]3C[C@H]32)cc1	113.5